Calculated isomers (isolated molecules, 298.15 K)

**C12H19N3O2S (±3 kJ/mol)**

| isomer | relative enthalpy (kJ/mol) |
| --- | --- |
| NN[C@@H]1CC[C@@H](S(=O)(=O)Nc2ccccc2)CC1 | 44.3 |
| CC(=O)N[C@]12CN[C@H]1[C@H]1SCN[C@@H](C(C)=O)[C@@H]1C2 | 0.0 |
| CN[C@H]1c2nc[nH]c2[C@H](OC)[C@H]2O[C@H](SC)C[C@@H]21 | 40.9 |
| O=S(=O)(Nc1cccnc1)[C@H]1CCCCNCC1 | 32.0 |

**C10H15N (±2 kJ/mol)**

| isomer | relative enthalpy (kJ/mol) |
| --- | --- |
| C#CC/C(=C\N(C)C)C1CC1 | 313.9 |
| C#CC/C=C(\C1CC1)N(C)C | 309.4 |
| CN(C)C1=C[C@H]2C=CC[C@@H]1C2 | 93.8 |
| CC[C@H]1C=CCC[C@@H]1CC#N | 0.0 |
| CC(C)/C=C(/CC#N)C1CC1 | 105.4 |
| CC#C[C@H]1CCC=C[C@@H]1CN | 147.7 |
| CC(C)/C(=C/CC#N)C1CC1 | 109.9 |
| C#C[C@H]1CCC=C[C@@H]1N(C)C | 216.2 |
| CC(C)(C)/C=C(\C#N)C1CC1 | 97.5 |
| NC[C@@H]1C=C[C@H](C2CC2)C=C1 | 131.7 |
| CC[C@H]1CCC=C[C@@H]1CC#N | 1.4 |
| C=CC[C@@H]1C=C[C@H](CN)C=C1 | 107.4 |

**C11H14FNO (±1 kJ/mol)**

| isomer | relative enthalpy (kJ/mol) |
| --- | --- |
| C/N=C(/CCOC)c1ccc(F)cc1 | 1.6 |
| C/N=C(\CCOC)c1ccc(F)cc1 | 0.0 |

**C6H8O7 (±2 kJ/mol)**

| isomer | relative enthalpy (kJ/mol) |
| --- | --- |
| COC(=O)COC(=O)OCC(=O)O | 17.2 |
| CC(=O)O[C@H](O)C(=O)OCC(=O)O | 0.0 |
| COC(=O)[C@H](O)C(=O)OCC(=O)O | 32.5 |
| COC(=O)COC(=O)CC(=O)OO | 270.1 |
| COC(=O)COC(=O)[C@H](O)C(=O)O | 32.6 |

**C12H12N2S (±3 kJ/mol)**

| isomer | relative enthalpy (kJ/mol) |
| --- | --- |
| C=C[C@H](CC#N)S/C=C/c1ccncc1 | 132.2 |
| N=C(Cc1cccs1)c1ccc(N)cc1 | 0.0 |
| c1cc(CSCc2ccncc2)ccn1 | 8.8 |
| C=C[C@H](C#N)S/C=C/c1ccc(N)cc1 | 109.0 |
| C=C[C@H](S/C=C\N)c1ccc(C#N)cc1 | 98.8 |

**C12H21BrClF2N3O3S (±1.4 kJ/mol)**

| isomer | relative enthalpy (kJ/mol) |
| --- | --- |
| C[C@H]1N[C@H]2O[C@](Cl)(S(N)(=O)=O)N(C(F)(F)C(C)(C)C)[C@]2(Br)[C@@H]1C | 67.4 |
| C[C@H]1N[C@@H]2O[C@](Cl)(S(N)(=O)=O)N(C(F)(F)C(C)(C)C)[C@@]2(Br)[C@H]1C | 82.0 |
| C[C@H]1N[C@H]2O[C@@](Cl)(S(N)(=O)=O)N(C(F)(F)C(C)(C)C)[C@@]2(Br)[C@@H]1C | 0.0 |
| C[C@H]1N[C@H]2O[C@@](Cl)(S(N)(=O)=O)N(C(F)(F)C(C)(C)C)[C@]2(Br)[C@H]1C | 75.5 |

**C6H11NO3 (±0.8 kJ/mol)**

| isomer | relative enthalpy (kJ/mol) |
| --- | --- |
| NC(=O)[C@H]1CO[C@H](CO)C1 | 3.1 |
| NC(=O)[C@H]1CO[C@@H](CO)C1 | 0.0 |

**C11H14O2 (±1 kJ/mol)**

| isomer | relative enthalpy (kJ/mol) |
| --- | --- |
| O[C@H]1CCC[C@H](c2ccccc2)O1 | 0.0 |
| O[C@H]1CCC[C@@H](c2ccccc2)O1 | 2.8 |